Reaction thermochemistry, computed (isolated molecules, 298.15 K, machine-learned potential, ±0.6 kcal/mol)

reaction: type, heat of reaction (kcal/mol)
CC(=O)C1CCCC1F + C (methane) → CC (ethane) + O=CC1CCCC1F: exchange of groups with methane, 10.5
CC(=O)C1CCCC1F + [H][H] (hydrogen) → CC(O)C1CCCC1F: hydrogenation of the C=O bond, -13.8
CCC(C)C(=O)N=[N+]=[N-] → CCC(C)N=C=O + N#N (nitrogen): rearrangement of the acyl azide to the isocyanate, -56.0
CCC(C)C(=O)N=[N+]=[N-] + ClCl (chlorine) → CC(Cl)C(C)C(=O)N=[N+]=[N-] + Cl (hydrogen chloride): chlorination of a saturated carbon, -30.3
C=CC(OC#N)C(=O)O + ClCl (chlorine) → C=CC(Cl)(OC#N)C(=O)O + Cl (hydrogen chloride): chlorination of a saturated carbon, -24.8
C=CC(OC#N)C(=O)O + O (water) → CC(O)C(OC#N)C(=O)O: addition of water to the C=C bond, -14.1
Nc1csc(CO)n1 + C (methane) → CO (methanol) + Cc1nc(N)cs1: exchange of groups with methane, 4.7
Nc1csc(CO)n1 + O[N+](=O)[O-] (nitric acid) → Nc1nc(CO)sc1[N+](=O)[O-] + O (water): nitration of the aromatic ring with nitric acid, -31.5
OCCCCC(F)(F)F → C=CCCC(F)(F)F + O (water): loss of water, 8.6
OCCCCC(F)(F)F + C (methane) → CCCCC(F)(F)F + CO (methanol): exchange of groups with methane, 5.5
O=P(O)(O)C1CCCO1 + ClCl (chlorine) → O=P(O)(O)C1(Cl)CCCO1 + Cl (hydrogen chloride): chlorination of a saturated carbon, -30.8
O=P(O)(O)C1CCCO1 + ClCl (chlorine) → O=P(O)(O)C1OCCC1Cl + Cl (hydrogen chloride): chlorination of a saturated carbon, -29.9